Calculated proton affinities (isolated molecules, 298.15 K, from a machine-learned potential, ±3 kJ/mol)

**NC(=O)C1C=CCCC1Cc1ccccc1**

| ion formed | atom | proton affinity (kJ/mol) |
| --- | --- | --- |
| NC(=[OH+])C1C=CCCC1Cc1ccccc1 | O | 925 |

**CC(=O)OCC(CC=O)OC(F)(F)F**

| ion formed | atom | proton affinity (kJ/mol) |
| --- | --- | --- |
| CC(=[OH+])OCC(CC=O)OC(F)(F)F | O | 832 |
| CC(=O)OCC(CC=[OH+])OC(F)(F)F | O | 817 |